## Reaction energies, calculated (isolated molecules, 298.15 K, machine-learned potential, ±0.5 kcal/mol)

| reaction | type | heat of reaction (kcal/mol) | ΔG (kcal/mol) |
| --- | --- | --- | --- |
| CC(=N)C1CC1 + ClCl (chlorine) ⇌ CC(=N)C1(Cl)CC1 + Cl (hydrogen chloride) | chlorination of a saturated carbon | -26.4 | -25.8 |
| CC(=N)C1CC1 + ClCl (chlorine) ⇌ CC(=N)C1CC1Cl + Cl (hydrogen chloride) | chlorination of a saturated carbon | -28.5 | -28.0 |
| CC(=N)C1CC1 + [H][H] (hydrogen) ⇌ CC(N)C1CC1 | hydrogenation of the C=N bond | -19.1 | -10.1 |
| CC(=N)C1CC1 + [H][H] (hydrogen) ⇌ CC(=N)C(C)C | opening of the three-membered ring with hydrogen | -35.0 | -27.2 |
| CC(=N)C1CC1 + C (methane) ⇌ CC (ethane) + N=CC1CC1 | exchange of groups with methane | 7.9 | 7.3 |
| CC(=N)C1CC1 + [H][H] (hydrogen) ⇌ CCCC(C)=N | opening of the three-membered ring with hydrogen | -34.7 | -27.3 |